**Tautomeric equilibria, calculated (gas phase, 298.15 K, machine-learned potential, ±3 kJ/mol)**

tautomer A,tautomer B,ΔH (A to B) (kJ/mol),ΔG (A to B) (kJ/mol),B at equilibrium (%)
COCC(=O)c1cccc(C(=O)OC)c1,COC=C(O)c1cccc(C(=O)OC)c1,24,23,<1
COCC(=O)c1cccc(C(C)=O)c1,C=C(O)c1cccc(C(=O)COC)c1,51,52,<1
COCC(=O)c1cccc(C(C)=O)c1,C=C(O)c1cccc(C(O)=COC)c1,78,78,<1
COCC(=O)c1cccc(C(C)=O)c1,COC=C(O)c1cccc(C(C)=O)c1,25,24,<1
COCC(=O)c1cccc(C(F)(F)F)c1,COC=C(O)c1cccc(C(F)(F)F)c1,23,21,<1
COCC(=O)c1cccc(C2CC2)c1,COC=C(O)c1cccc(C2CC2)c1,26,25,<1
COCC(=O)c1cccc(C=O)c1,COC=C(O)c1cccc(C=O)c1,24,22,<1
COCC(=O)c1cccc(CN)c1,COC=C(O)c1cccc(CN)c1,27,25,<1
COCC(=O)c1cccc(CO)c1,COC=C(O)c1cccc(CO)c1,26,26,<1
COCC(=O)c1cccc(F)c1,COC=C(O)c1cccc(F)c1,24,23,<1